Calculated vibrations of CC(=O)Oc1cc(Br)no1, C5H4BrNO3 (isolated molecules, harmonic):

Vibrational wavenumbers, cm⁻¹: 44, 66, 90, 112, 181, 250, 293, 372, 400, 421, 583, 610, 645, 695, 765, 798, 896, 946, 971, 1013, 1050, 1072, 1122, 1231, 1302, 1394, 1413, 1479, 1486, 1497, 1629, 1847, 3071, 3147, 3190, 3336
Zero-point energy: 2.444 eV
Entropy at 298.15 K (vibrations below 60 cm^-1 counted as 60): 417.5 J/(mol K)
Rotational constants (GHz): 3.129, 0.386, 0.345